**Calculated electron affinities of radicals (isolated molecules, 298.15 K, ±1.8 kJ/mol)**

radical                    anion                       electron affinity (kJ/mol)
[NH]C(=O)C1=CC(F)C1        [NH-]C(=O)C1=CC(F)C1        311
[NH]C1=CC([N+](=O)[O-])C1  [NH-]C1=CC([N+](=O)[O-])C1  214
[NH]C1C=CC1                [NH-]C1C=CC1                93
[NH]CC1C=C(CCl)C1          [NH-]CC1C=C(CCl)C1          92
[NH]CC1C=C(O)C1            [NH-]CC1C=C(O)C1            76
NCC1C=C([O])C1             NCC1C=C([O-])C1             196
[NH]CC1C=CC1               [NH-]CC1C=CC1               76
O=CC1=CC([S])C1            O=CC1=CC([S-])C1            247